## Conformers of C=C[C@H]1CCCC[C@@H]1S (computed, gas phase, atoms numbered as in the SMILES, hydrogens last, from a machine-learned potential, ±0.4 kJ/mol)

| conformer | shape | ΔE (kJ/mol) |
| --- | --- | --- |
| 1 | C1-C2-C3-C4 119°; C7-C8-S9-H23 -173°; C2 on C3 equatorial; S9 on C8 equatorial | 0.0 |
| 2 | C1-C2-C3-C4 112°; C7-C8-S9-H23 45°; C2 on C3 equatorial; S9 on C8 equatorial | 3.0 |
| 3 | C1-C2-C3-C4 109°; C7-C8-S9-H23 -66°; C2 on C3 equatorial; S9 on C8 equatorial | 4.9 |
| 4 | C1-C2-C3-C4 -3°; C7-C8-S9-H23 -56°; C2 on C3 equatorial; S9 on C8 equatorial | 5.4 |
| 5 | C1-C2-C3-C4 -111°; C7-C8-S9-H23 32°; C2 on C3 equatorial; S9 on C8 equatorial | 7.9 |